Isomers (computed, gas phase, 298.15 K, machine-learned potential, ±1 kJ/mol)

**C12H10N2O3**

isomer: relative enthalpy (kJ/mol)
O=[N+]([O-])c1ccc(/C=N/Cc2ccco2)cc1: 0
O=[N+]([O-])c1ccc(/C=N\Cc2ccco2)cc1: 24

**C7H7NO4**

N#CCCC(=O)/C=C(\O)C(=O)O: 0
N#CCCC(=O)/C=C(/O)C(=O)O: 3